Calculated conformers (isolated molecules, atoms numbered as in the SMILES, hydrogens last, ±0.1 kcal/mol):

C=CCC(=N)Cc1ccc(C#N)cc1

conformer,shape,ΔE (kcal/mol)
1,C1-C2-C3-C4 -110°; C2-C3-C4-N5 14°; C3-C4-C6-C7 -68°; C4-C6-C7-C8 -63°,0.00
2,C1-C2-C3-C4 -120°; C2-C3-C4-N5 -120°; C3-C4-C6-C7 66°; C4-C6-C7-C8 66°,0.16
3,C1-C2-C3-C4 -119°; C2-C3-C4-N5 -117°; C3-C4-C6-C7 59°; C4-C6-C7-C8 -117°,0.70
4,C1-C2-C3-C4 19°; C2-C3-C4-N5 -102°; C3-C4-C6-C7 -168°; C4-C6-C7-C8 87°,1.16

CP(C)[C@@H]1CC[C@H](F)CC1

conformer,shape,ΔE (kcal/mol)
1,C1-P2-C4-C5 -69°; P2 on C4 equatorial; F8 on C7 axial,0.00
2,C1-P2-C4-C5 -179°; P2 on C4 equatorial; F8 on C7 axial,0.76
3,C1-P2-C4-C5 -177°,5.08
4,C1-P2-C4-C5 -74°,5.74
5,C1-P2-C4-C5 -57°,6.25

ClCC/N=C/C1CC1

conformer,shape,ΔE (kcal/mol)
1,Cl1-C2-C3-N4 69°; C2-C3-N4-C5 -112°; N4-C5-C6-C7 -145°,0.00
2,Cl1-C2-C3-N4 176°; C2-C3-N4-C5 123°; N4-C5-C6-C7 147°,0.48
3,Cl1-C2-C3-N4 177°; C2-C3-N4-C5 122°; N4-C5-C6-C7 -36°,0.71

ClCC/N=C\C1CC1

conformer,shape,ΔE (kcal/mol)
1,Cl1-C2-C3-N4 -179°; C2-C3-N4-C5 -179°; N4-C5-C6-C7 147°,0.00
2,Cl1-C2-C3-N4 -71°; C2-C3-N4-C5 108°; N4-C5-C6-C7 145°,0.11
3,Cl1-C2-C3-N4 -177°; C2-C3-N4-C5 -121°; N4-C5-C6-C7 -147°,0.76

F[C@H]1C=CCOO1

conformer,shape,ΔE (kcal/mol)
1,differs in other angles,0.00
2,differs in other angles,3.59

O=[N+]([O-])CCCCCCl

conformer,shape,ΔE (kcal/mol)
1,O1-N2-C4-C5 -107°; N2-C4-C5-C6 56°; C4-C5-C6-C7 59°; C5-C6-C7-C8 175°; C6-C7-C8-Cl9 -66°,0.00
2,O1-N2-C4-C5 55°; N2-C4-C5-C6 63°; C4-C5-C6-C7 -179°; C5-C6-C7-C8 -179°; C6-C7-C8-Cl9 66°,0.00
3,O1-N2-C4-C5 -69°; N2-C4-C5-C6 -57°; C4-C5-C6-C7 -57°; C5-C6-C7-C8 -53°; C6-C7-C8-Cl9 -58°,0.32
4,O1-N2-C4-C5 61°; N2-C4-C5-C6 60°; C4-C5-C6-C7 179°; C5-C6-C7-C8 179°; C6-C7-C8-Cl9 180°,0.39
5,O1-N2-C4-C5 -89°; N2-C4-C5-C6 -178°; C4-C5-C6-C7 -179°; C5-C6-C7-C8 -177°; C6-C7-C8-Cl9 -64°,0.62